**Bond dissociation enthalpies, calculated (isolated molecules, 298.15 K, ±2 kJ/mol)**

OCc1ncccc1Cl

| bond | radicals formed | bond dissociation enthalpy (kJ/mol) |
| --- | --- | --- |
| C-O | hydroxyl radical, [OH] + [CH2]c1ncccc1Cl | 354.4 |
| C-C | [CH2]O + Clc1[c]nccc1 | 415.7 |
| C-Cl | OCc1[c]cccn1 + chlorine atom, [Cl] | 405.4 |
| O-H | [O]Cc1ncccc1Cl + hydrogen atom, [H] | 456.8 |
| C-H | O[CH]c1ncccc1Cl + hydrogen atom, [H] | 332.5 |
| C-H | OCc1n[c]ccc1Cl + hydrogen atom, [H] | 456.8 |
| C-H | OCc1nc[c]cc1Cl + hydrogen atom, [H] | 477.3 |
| C-H | OCc1ncc[c]c1Cl + hydrogen atom, [H] | 477.8 |

CCc1ccnc(C(N)=O)c1

| bond | radicals formed | bond dissociation enthalpy (kJ/mol) |
| --- | --- | --- |
| C-C | methyl radical, [CH3] + [CH2]c1ccnc(C(N)=O)c1 | 330.0 |
| C-C | ethyl radical, [CH2]C + NC(=O)c1c[c]ccn1 | 430.6 |
| C-C | CCc1c[c]ncc1 + N[C]=O | 419.7 |
| C-N | CCc1ccnc([C]=O)c1 + amino radical, [NH2] | 439.3 |
| C-H | [CH2]Cc1ccnc(C(N)=O)c1 + hydrogen atom, [H] | 427.0 |
| C-H | C[CH]c1ccnc(C(N)=O)c1 + hydrogen atom, [H] | 368.2 |
| C-H | CCc1[c]cnc(C(N)=O)c1 + hydrogen atom, [H] | 475.7 |
| C-H | CCc1c[c]nc(C(N)=O)c1 + hydrogen atom, [H] | 452.2 |
| N-H | CCc1ccnc(C([NH])=O)c1 + hydrogen atom, [H] | 486.0 |
| C-H | CCc1[c]c(C(N)=O)ncc1 + hydrogen atom, [H] | 482.6 |

CS(=O)(=O)c1cocc1C(N)=O

| bond | radicals formed | bond dissociation enthalpy (kJ/mol) |
| --- | --- | --- |
| C-S | methyl radical, [CH3] + NC(=O)c1cocc1[S](=O)=O | 313.9 |
| C-S | C[S](=O)=O + NC(=O)c1[c]coc1 | 380.4 |
| C-C | CS(=O)(=O)c1[c]coc1 + N[C]=O | 469.4 |
| C-N | CS(=O)(=O)c1cocc1[C]=O + amino radical, [NH2] | 430.8 |
| C-H | [CH2]S(=O)(=O)c1cocc1C(N)=O + hydrogen atom, [H] | 438.2 |
| C-H | CS(=O)(=O)c1[c]occ1C(N)=O + hydrogen atom, [H] | 511.2 |
| C-H | CS(=O)(=O)c1co[c]c1C(N)=O + hydrogen atom, [H] | 511.6 |
| N-H | CS(=O)(=O)c1cocc1C([NH])=O + hydrogen atom, [H] | 478.6 |

c1cc2cn[nH]c2cn1

| bond | radicals formed | bond dissociation enthalpy (kJ/mol) |
| --- | --- | --- |
| C-H | [c]1cc2cn[nH]c2cn1 + hydrogen atom, [H] | 456.5 |
| C-H | [c]1cncc2[nH]ncc12 + hydrogen atom, [H] | 476.1 |
| C-H | [c]1n[nH]c2cnccc12 + hydrogen atom, [H] | 492.1 |
| N-H | C1=N[N]c2cnccc21 + hydrogen atom, [H] | 419.3 |
| C-H | [c]1nccc2cn[nH]c12 + hydrogen atom, [H] | 443.2 |